Molecules relaxed and distorted, calculated positions (Å). Atoms in the order of the SMILES, hydrogens last

C=CC(=S)CS:

Relaxed:
12
positions
C 0.315 1.628 0.853
C -0.777 1.028 0.363
C -0.767 -0.175 -0.465
S -2.169 -0.838 -0.977
C 0.544 -0.814 -0.831
S 1.186 -1.836 0.530
H 0.227 2.517 1.460
H 1.312 1.247 0.683
H -1.759 1.428 0.575
H 0.420 -1.428 -1.717
H 1.313 -0.067 -1.019
H 0.154 -2.688 0.542

0.558 eV higher:
12
positions
C 0.333 1.616 0.844
C -0.765 1.027 0.338
C -0.747 -0.153 -0.407
S -2.206 -0.911 -0.993
C 0.590 -0.856 -0.836
S 1.180 -1.777 0.525
H 0.219 2.507 1.446
H 1.294 1.211 0.646
H -1.801 1.454 0.590
H 0.510 -1.442 -1.753
H 1.335 0.000 -1.016
H 0.117 -2.621 0.550

C=C[C@@H](OC/C=C/CCl)c1ccc(N)cc1:

Relaxed:
32
positions
C 1.671 -2.179 1.591
C 1.710 -1.346 0.552
C 0.677 -0.290 0.311
O 1.369 0.960 0.303
C 0.501 2.060 0.460
C 0.100 2.294 1.887
C 0.618 1.641 2.926
C 0.190 1.885 4.328
Cl -0.608 0.416 5.001
C -0.067 -0.518 -0.985
C -1.295 -1.171 -0.990
C -1.965 -1.432 -2.179
C -1.414 -1.037 -3.399
N -2.112 -1.239 -4.592
C -0.186 -0.373 -3.396
C 0.478 -0.122 -2.204
H 2.421 -2.943 1.730
H 0.880 -2.114 2.327
H 2.503 -1.407 -0.184
H -0.041 -0.310 1.138
H -0.396 1.935 -0.158
H 1.033 2.933 0.078
H -0.667 3.046 2.049
H 1.375 0.884 2.764
H 1.030 2.084 4.987
H -0.532 2.691 4.399
H -1.737 -1.483 -0.052
H -2.924 -1.934 -2.161
H -1.529 -1.274 -5.411
H -2.754 -2.014 -4.568
H 0.246 -0.049 -4.335
H 1.425 0.400 -2.216

0.291 eV higher:
32
positions
C 1.671 -2.179 1.591
C 1.710 -1.346 0.552
C 0.677 -0.290 0.311
O 1.369 0.960 0.303
C 0.501 2.060 0.460
C 0.100 2.294 1.887
C 0.618 1.641 2.926
C 0.190 1.885 4.328
Cl -0.608 0.416 5.001
C -0.067 -0.518 -0.985
C -1.330 -1.196 -0.915
C -1.965 -1.432 -2.179
C -1.414 -1.037 -3.399
N -2.112 -1.239 -4.592
C -0.186 -0.373 -3.396
C 0.478 -0.122 -2.204
H 2.421 -2.943 1.730
H 0.880 -2.114 2.327
H 2.503 -1.407 -0.184
H -0.041 -0.310 1.138
H -0.396 1.935 -0.158
H 1.033 2.933 0.078
H -0.667 3.046 2.049
H 1.375 0.884 2.764
H 1.030 2.084 4.987
H -0.532 2.691 4.399
H -1.737 -1.483 -0.052
H -2.924 -1.934 -2.161
H -1.529 -1.274 -5.411
H -2.754 -2.014 -4.568
H 0.246 -0.049 -4.335
H 1.425 0.400 -2.216

C[S@@](=O)CC(=N)OCC1CC1:

Relaxed:
24
positions
C 2.813 -0.046 0.237
S 3.038 -1.641 -0.558
O 3.088 -2.654 0.524
C 1.385 -1.758 -1.311
C 0.287 -1.514 -0.319
N 0.056 -2.165 0.744
O -0.432 -0.428 -0.665
C -1.481 -0.070 0.249
C -2.128 1.171 -0.264
C -1.466 2.490 0.005
C -2.724 2.118 0.739
H 2.022 -0.136 0.980
H 3.757 0.192 0.720
H 2.571 0.703 -0.515
H 1.342 -1.048 -2.135
H 1.347 -2.773 -1.701
H 0.744 -2.905 0.851
H -1.048 0.090 1.238
H -2.178 -0.904 0.326
H -2.647 1.069 -1.207
H -0.539 2.472 0.559
H -1.530 3.254 -0.755
H -3.638 2.623 0.472
H -2.637 1.856 1.783

8.386 eV higher:
24
positions
C 2.675 0.084 0.432
S 2.945 -1.655 -0.561
O 3.138 -2.775 0.467
C 1.521 -1.838 -1.211
C 0.255 -1.637 -0.288
N 0.092 -2.166 0.790
O -0.493 -0.478 -0.567
C -1.675 -0.036 0.129
C -2.206 1.169 -0.229
C -1.235 2.462 0.001
C -2.470 2.141 0.796
H 1.989 0.030 0.972
H 3.755 0.203 0.651
H 2.679 0.741 -0.521
H 1.417 -0.873 -1.979
H 1.326 -2.600 -1.738
H 0.777 -2.871 0.856
H -1.079 0.151 1.270
H -2.124 -0.913 0.466
H -2.807 0.907 -1.387
H -0.383 2.660 0.610
H -1.601 3.348 -0.802
H -3.635 2.633 0.437
H -2.580 1.917 1.743

COCCC(=O)[C@@H](O)B(O)O:

Relaxed:
22
positions
C -2.184 0.843 2.475
O -1.145 0.703 1.533
C -1.504 1.245 0.280
C -0.357 0.979 -0.672
C -0.180 -0.511 -0.831
O -1.044 -1.211 -1.320
C 1.087 -1.147 -0.323
O 0.995 -2.557 -0.425
B 2.395 -0.672 -1.106
O 3.123 -1.606 -1.756
O 2.763 0.636 -1.106
H -1.836 0.414 3.409
H -2.431 1.898 2.632
H -3.085 0.315 2.148
H -1.688 2.321 0.369
H -2.416 0.765 -0.092
H 0.556 1.441 -0.304
H -0.593 1.398 -1.651
H 1.163 -0.838 0.729
H 0.105 -2.726 -0.769
H 2.701 -2.464 -1.625
H 3.576 0.776 -1.597

9.893 eV higher:
22
positions
C -2.071 1.070 2.664
O -0.993 0.776 1.565
C -1.455 1.076 0.378
C -0.388 1.107 -0.700
C -0.040 -0.545 -0.826
O -0.963 -1.336 -1.332
C 1.050 -1.069 -0.215
O 0.996 -2.695 -0.496
B 2.431 -0.637 -1.098
O 3.120 -1.369 -1.773
O 2.841 0.581 -1.202
H -1.906 0.520 3.532
H -2.384 1.892 2.597
H -3.212 0.332 2.128
H -1.715 2.454 0.283
H -2.502 0.708 -0.005
H 0.457 1.333 -0.194
H -0.770 1.440 -1.597
H 1.311 -0.634 0.728
H 0.128 -2.783 -1.213
H 2.802 -2.647 -1.714
H 3.593 0.814 -1.540

C[C@H]1CC[C@@H](C2CC2)CC1:

2.228 eV higher:
28
positions
C 3.038 -1.303 0.382
C 1.927 -0.313 -0.286
C 0.931 -1.041 -1.048
C -0.181 -0.069 -1.543
C -0.813 0.809 -0.529
C -1.684 -0.024 0.414
C -2.899 0.639 1.118
C -3.023 -0.285 -0.004
C 0.279 1.534 0.335
C 1.302 0.584 0.936
H 3.793 -0.645 0.904
H 3.457 -1.787 -0.534
H 2.617 -1.933 0.955
H 2.463 0.462 -0.929
H 1.298 -1.558 -1.797
H 0.469 -1.781 -0.374
H -0.903 -0.627 -2.075
H 0.297 0.603 -2.283
H -1.474 1.469 -0.874
H -1.211 -0.835 1.043
H -3.181 0.316 2.167
H -2.984 1.722 0.927
H -3.419 0.130 -0.972
H -3.559 -1.355 0.163
H 0.764 2.255 -0.284
H -0.170 2.041 1.166
H 0.856 -0.195 1.628
H 2.155 1.102 1.435

Relaxed:
28
positions
C 3.018 -1.229 0.332
C 1.974 -0.270 -0.219
C 0.903 -1.010 -1.013
C -0.158 -0.059 -1.558
C -0.809 0.779 -0.455
C -1.720 -0.047 0.423
C -2.871 0.632 1.105
C -3.123 -0.312 -0.041
C 0.268 1.502 0.359
C 1.326 0.545 0.898
H 3.788 -0.699 0.892
H 3.505 -1.786 -0.470
H 2.552 -1.951 1.005
H 2.470 0.434 -0.900
H 1.365 -1.563 -1.834
H 0.437 -1.756 -0.361
H -0.928 -0.615 -2.097
H 0.314 0.616 -2.279
H -1.442 1.536 -0.930
H -1.252 -0.847 0.980
H -3.150 0.312 2.097
H -2.999 1.688 0.917
H -3.418 0.119 -0.987
H -3.570 -1.270 0.180
H 0.757 2.241 -0.283
H -0.200 2.052 1.179
H 0.875 -0.145 1.619
H 2.091 1.103 1.442

C#CCCOOC(C)=O:

Relaxed:
17
positions
C -2.968 -0.549 2.535
C -2.162 -0.859 1.694
C -1.144 -1.206 0.706
C 0.211 -0.637 1.109
O 1.234 -1.001 0.193
O 0.959 -0.319 -1.046
C 1.615 0.886 -1.089
C 1.405 1.483 -2.450
O 2.231 1.354 -0.182
H -3.688 -0.285 3.268
H -1.427 -0.815 -0.270
H -1.065 -2.289 0.615
H 0.551 -1.074 2.047
H 0.176 0.446 1.221
H 0.347 1.503 -2.697
H 1.913 0.875 -3.196
H 1.811 2.488 -2.453

7.396 eV higher:
17
positions
C -2.957 -0.619 2.494
C -2.186 -0.965 1.666
C -1.309 -1.268 0.742
C 0.093 -0.440 1.094
O 1.211 -0.933 0.084
O 1.081 -0.244 -1.010
C 1.544 0.934 -0.956
C 1.295 1.457 -2.538
O 2.198 1.354 -0.209
H -3.714 -0.365 3.258
H -1.412 -0.741 -0.319
H -1.109 -2.257 0.637
H 0.570 -1.035 2.047
H 0.108 0.347 1.239
H 0.330 1.490 -2.618
H 2.066 0.879 -3.297
H 1.853 2.551 -2.336